Distorted molecules, calculated positions (Å) and forces (eV/Å, ±0.009). Atoms in the order of the SMILES, hydrogens last

C#CC/C=C\C(=O)CC(C)=O:

Energy above the relaxed shape: 0.21 eV

C1: at (-3.39, 2.82, -2.57); force (1.45, -1.41, 0.95)
C2: at (-2.56, 2.04, -2.14); force (-0.32, 0.47, -0.69)
C3: at (-1.50, 1.11, -1.68); force (-0.84, 0.46, -1.03)
C4: at (-1.63, 0.90, -0.21); force (0.87, -0.15, -0.19)
C5: at (-0.63, 0.45, 0.56); force (-0.26, 0.02, 0.32)
C6: at (0.72, 0.10, 0.15); force (0.18, -0.04, -2.26)
O7: at (1.02, -0.05, -1.04); force (-0.18, 0.07, 0.98)
C8: at (1.76, -0.11, 1.20); force (-0.52, 0.08, 1.34)
C9: at (1.57, -1.49, 1.80); force (-1.13, -0.58, 0.85)
C10: at (2.17, -2.65, 1.05); force (-1.25, -0.17, 0.32)
O11: at (0.86, -1.64, 2.79); force (0.79, 0.12, -0.87)
H12: at (-4.12, 3.51, -2.83); force (-0.71, 0.65, -0.37)
H13: at (-0.54, 1.48, -2.02); force (0.14, 0.10, 0.36)
H14: at (-1.59, 0.16, -2.21); force (-0.15, -0.01, 0.13)
H15: at (-2.58, 1.16, 0.21); force (-0.16, -0.08, 0.27)
H16: at (-0.83, 0.32, 1.60); force (-0.17, -0.03, 0.91)
H17: at (1.65, 0.61, 2.01); force (-0.04, -0.07, -0.11)
H18: at (2.72, -0.06, 0.78); force (1.02, 0.22, -0.72)
H19: at (3.22, -2.62, 1.13); force (1.44, 0.06, 0.24)
H20: at (1.80, -3.59, 1.45); force (0.07, 0.26, -0.11)
H21: at (1.96, -2.56, 0.00); force (-0.23, 0.03, -0.32)

Cc1ccc(/C=C/C(=O)CC2CCC2)cc1:

Energy above the relaxed shape: 2.54 eV

C1: at (-3.97, 3.96, 3.28); force (0.44, -4.64, 0.07)
C2: at (-3.06, 2.85, 2.55); force (-1.37, 3.20, 0.58)
C3: at (-2.92, 2.87, 1.17); force (-2.33, 2.55, -2.53)
C4: at (-2.17, 2.01, 0.46); force (1.95, -1.56, 3.29)
C5: at (-1.41, 1.09, 1.32); force (1.00, -0.96, -9.17)
C6: at (-0.50, 0.18, 0.50); force (-2.77, 2.76, -2.92)
C7: at (0.28, -0.76, 0.90); force (2.90, -2.93, 4.31)
C8: at (1.18, -1.67, 0.12); force (0.42, -0.99, 2.89)
O9: at (1.92, -2.49, 0.74); force (-1.91, 2.26, -1.84)
C10: at (1.07, -1.58, -1.35); force (0.03, -2.73, 0.02)
C11: at (2.17, -2.43, -1.94); force (-2.22, -1.87, -3.25)
C12: at (3.60, -2.04, -1.96); force (0.15, -0.23, -0.54)
C13: at (3.71, -2.45, -3.44); force (0.60, -4.41, 2.41)
C14: at (2.24, -2.44, -3.57); force (-1.08, 1.27, 1.74)
C15: at (-1.57, 0.99, 2.58); force (1.43, -0.93, 4.91)
C16: at (-2.27, 1.99, 3.21); force (-0.78, -1.51, 5.24)
H17: at (-5.01, 3.62, 3.20); force (0.25, 0.49, -0.31)
H18: at (-3.76, 3.89, 4.34); force (0.27, 0.44, 0.08)
H19: at (-3.79, 4.89, 2.86); force (0.19, 2.01, -0.71)
H20: at (-3.46, 3.65, 0.53); force (0.46, -0.98, 1.26)
H21: at (-2.01, 2.06, -0.58); force (0.07, -0.03, -0.90)
H22: at (-0.56, 0.31, -0.65); force (-0.06, 0.09, 1.94)
H23: at (0.39, -0.90, 2.06); force (-0.11, 0.05, -2.18)
H24: at (1.19, -0.60, -1.68); force (0.00, 2.07, -0.54)
H25: at (0.04, -1.94, -1.66); force (1.09, 0.38, 0.25)
H26: at (2.01, -3.49, -1.68); force (0.27, 0.46, 0.33)
H27: at (3.69, -1.00, -1.93); force (0.32, 1.84, 0.54)
H28: at (4.14, -2.53, -1.18); force (0.98, -0.16, 0.33)
H29: at (4.33, -1.95, -4.08); force (1.50, 1.61, -1.67)
H30: at (4.05, -3.54, -3.43); force (-0.24, 1.22, -0.27)
H31: at (1.92, -1.48, -3.93); force (-0.37, 0.72, -0.24)
H32: at (1.70, -3.17, -4.13); force (-0.23, -0.85, -0.34)
H33: at (-0.98, 0.25, 3.17); force (-0.72, 0.79, -0.51)
H34: at (-2.30, 1.90, 4.38); force (-0.12, 0.59, -2.27)